Heats of reaction, computed (isolated molecules, 298.15 K, ±3 kJ/mol)

reaction,type,ΔH (kJ/mol),Gibbs energy of reaction (kJ/mol)
CN(C)c1cc(N)[nH]n1 + ClCl -> CN(CCl)c1cc(N)[nH]n1 + Cl,chlorination of a saturated carbon,-141,-139
CN(C)c1cc(N)n[nH]1 + ClCl -> CN(CCl)c1cc(N)n[nH]1 + Cl,chlorination of a saturated carbon,-137,-134
CN(C)c1cc([N+](=O)[O-])n[nH]1 + ClCl -> CN(CCl)c1cc([N+](=O)[O-])n[nH]1 + Cl,chlorination of a saturated carbon,-133,-130